Conformers of ClC[C@@H]1C=C[C@H](c2ccccc2)C=C1, computed (isolated molecules, atoms numbered as in the SMILES, hydrogens last, ±0.4 kJ/mol)

conformer: shape, ΔE (kJ/mol)
1: Cl1-C2-C3-C4 63°; C5-C6-C7-C8 -62°, 0.00
2: Cl1-C2-C3-C4 -171°; C5-C6-C7-C8 -65°, 0.08